Reaction thermochemistry, computed (isolated molecules, 298.15 K, ±0.5 to 1.1 kcal/mol):

| reaction | type | ΔH (kcal/mol) |
| --- | --- | --- |
| CC(C)(C)c1ccc(C#N)nc1Cl + Cl ⇌ CC(C)(C)c1ccc(C#N)nc1 + ClCl | reverse of the chlorination of the aromatic ring | 26.3 |
| CC(C)(C)c1cnc(C#N)cc1[N+](=O)[O-] + O ⇌ CC(C)(C)c1ccc(C#N)nc1 + O[N+](=O)[O-] | reverse of the nitration of the aromatic ring with nitric acid | 20.1 |
| CC(C)(CCl)c1ccc(C#N)nc1 + Cl ⇌ CC(C)(C)c1ccc(C#N)nc1 + ClCl | reverse of the chlorination of a saturated carbon | 27.9 |
| CC(C)(C)c1ccc(C(N)=O)nc1 ⇌ CC(C)(C)c1ccc(C#N)nc1 + O | reverse of the addition of water to the C≡N bond | 24.2 |
| CC(C)(C)c1ccc(C#N)nc1[N+](=O)[O-] + O ⇌ CC(C)(C)c1ccc(C#N)nc1 + O[N+](=O)[O-] | reverse of the nitration of the aromatic ring with nitric acid | 22.0 |
| CC + CC(C)c1ccc(C#N)nc1 ⇌ CC(C)(C)c1ccc(C#N)nc1 + C | reverse of the exchange of groups with methane | -3.8 |
| CC(C)(C)c1cnc(C#N)c(Cl)c1 + Cl ⇌ CC(C)(C)c1ccc(C#N)nc1 + ClCl | reverse of the chlorination of the aromatic ring | 26.8 |
| CC1COC(N)C1 + Br ⇌ CC1COC(Br)C1 + N | reverse of the exchange of bromine for amino | -1.8 |
| CC1(Cl)COC(Br)C1 + Cl ⇌ CC1COC(Br)C1 + ClCl | reverse of the chlorination of a saturated carbon | 30.3 |
| CC1COC(Br)C1Cl + Cl ⇌ CC1COC(Br)C1 + ClCl | reverse of the chlorination of a saturated carbon | 28.4 |
| CC1COC(Cl)C1 + Br ⇌ CC1COC(Br)C1 + Cl | reverse of the exchange of bromine for chlorine | -1.6 |
| CC1C=COC1 + Br ⇌ CC1COC(Br)C1 | reverse of the loss of hydrogen bromide | -18.3 |
| O=C(O)c1cc(Cl)cc(CC(Cl)c2cnncn2)c1O ⇌ O=C(O)c1cc(Cl)cc(C=Cc2cnncn2)c1O + Cl | reverse of the addition of hydrogen chloride to the C=C bond | 9.4 |
| O=C(O)c1cc(Cl)cc(C(Cl)Cc2cnncn2)c1O ⇌ O=C(O)c1cc(Cl)cc(C=Cc2cnncn2)c1O + Cl | reverse of the addition of hydrogen chloride to the C=C bond | 9.5 |
| O=C(O)c1cc(Cl)cc(CC(Br)c2cnncn2)c1O ⇌ O=C(O)c1cc(Cl)cc(C=Cc2cnncn2)c1O + Br | reverse of the addition of hydrogen bromide to the C=C bond | 11.6 |
| O=C(O)c1cc(Cl)cc(C=Cc2cnnc([N+](=O)[O-])n2)c1O + O ⇌ O=C(O)c1cc(Cl)cc(C=Cc2cnncn2)c1O + O[N+](=O)[O-] | reverse of the nitration of the aromatic ring with nitric acid | 22.2 |
| O=C(O)c1c(O)c(C=Cc2cnncn2)cc(Cl)c1Cl + Cl ⇌ O=C(O)c1cc(Cl)cc(C=Cc2cnncn2)c1O + ClCl | reverse of the chlorination of the aromatic ring | 19.1 |
| O=C(O)c1cc(Cl)cc(CCc2cnncn2)c1O ⇌ O=C(O)c1cc(Cl)cc(C=Cc2cnncn2)c1O + [H][H] | reverse of the hydrogenation of the C=C bond | 25.0 |
| O=C(O)c1cc(Cl)cc(C(Br)Cc2cnncn2)c1O ⇌ O=C(O)c1cc(Cl)cc(C=Cc2cnncn2)c1O + Br | reverse of the addition of hydrogen bromide to the C=C bond | 11.1 |
| O=C(O)c1cc(Cl)cc(C(Br)C(Br)c2cnncn2)c1O ⇌ O=C(O)c1cc(Cl)cc(C=Cc2cnncn2)c1O + BrBr | reverse of the addition of bromine to the C=C bond | 20.0 |
| COC(C)(O)B(O)O + CS(C)=O ⇌ COC(O)(CS(C)=O)B(O)O + C | reverse of the exchange of groups with methane | -6.4 |
| COC(O)(CS(=O)CCl)B(O)O + Cl ⇌ COC(O)(CS(C)=O)B(O)O + ClCl | reverse of the chlorination of a saturated carbon | 20.4 |
| CS(=O)CC(O)(OCCl)B(O)O + Cl ⇌ COC(O)(CS(C)=O)B(O)O + ClCl | reverse of the chlorination of a saturated carbon | 29.0 |
| COC(=CS(C)=O)B(O)O + O ⇌ COC(O)(CS(C)=O)B(O)O | reverse of the loss of water | -15.9 |
| CCS(C)=O + COC(O)B(O)O ⇌ COC(O)(CS(C)=O)B(O)O + C | reverse of the exchange of groups with methane | -11.0 |
| CN(CCl)CPC(F)(F)F + Cl ⇌ CN(C)CPC(F)(F)F + ClCl | reverse of the chlorination of a saturated carbon | 33.6 |
| CN(C)C(Cl)PC(F)(F)F + Cl ⇌ CN(C)CPC(F)(F)F + ClCl | reverse of the chlorination of a saturated carbon | 33.9 |
| CC + O=COCNC(=O)NCCl ⇌ CC(=O)OCNC(=O)NCCl + C | reverse of the exchange of groups with methane | -10.7 |
| CC(=O)O + O=C(NCO)NCCl ⇌ CC(=O)OCNC(=O)NCCl + O | reverse of the hydrolysis of the C(=O)-O bond | -2.6 |
| CC(=O)OC(Cl)NC(=O)NCCl + Cl ⇌ CC(=O)OCNC(=O)NCCl + ClCl | reverse of the chlorination of a saturated carbon | 26.4 |
| CC(=O)OCN + O=C(O)NCCl ⇌ CC(=O)OCNC(=O)NCCl + O | reverse of the hydrolysis of the C(=O)-N bond | -3.9 |
| CC(=O)OCNC(=O)NCO + Cl ⇌ CC(=O)OCNC(=O)NCCl + O | reverse of the exchange of chlorine for hydroxyl | -0.7 |
| CC(=O)OCNC(=O)O + NCCl ⇌ CC(=O)OCNC(=O)NCCl + O | reverse of the hydrolysis of the C(=O)-N bond | -0.6 |
| O=C(NCCl)NCOC(=O)CCl + Cl ⇌ CC(=O)OCNC(=O)NCCl + ClCl | reverse of the chlorination of a saturated carbon | 22.6 |
| CC + O=COC1CCC(=O)C(Cl)C1 ⇌ CC(=O)OC1CCC(=O)C(Cl)C1 + C | reverse of the exchange of groups with methane | -10.6 |
| O=C(CCl)OC1CCC(=O)C(Cl)C1 + Cl ⇌ CC(=O)OC1CCC(=O)C(Cl)C1 + ClCl | reverse of the chlorination of a saturated carbon | 22.6 |
| CC(=O)OC1CCC(O)(O)C(Cl)C1 ⇌ CC(=O)OC1CCC(=O)C(Cl)C1 + O | reverse of the hydration of the carbonyl group | 10.2 |
| CC(=O)OC1CCC(=O)C(O)C1 + Cl ⇌ CC(=O)OC1CCC(=O)C(Cl)C1 + O | reverse of the exchange of chlorine for hydroxyl | -0.1 |
| CC(=O)OC1CCC(=O)C(Cl)C1Cl + Cl ⇌ CC(=O)OC1CCC(=O)C(Cl)C1 + ClCl | reverse of the chlorination of a saturated carbon | 28.0 |
| CN=C1CCC(OC(C)=O)CC1Cl + O ⇌ CC(=O)OC1CCC(=O)C(Cl)C1 + CN | reverse of the imine formation with methylamine | 1.4 |
| COC1(O)CCC(OC(C)=O)CC1Cl ⇌ CC(=O)OC1CCC(=O)C(Cl)C1 + CO | reverse of the addition of methanol to the carbonyl group | 13.4 |
| CC(=O)O + O=C1CCC(O)CC1Cl ⇌ CC(=O)OC1CCC(=O)C(Cl)C1 + O | reverse of the hydrolysis of the C(=O)-O bond | -3.9 |
| CN(C)c1cc(NO)ccc1Cl + Cl ⇌ CN(C)c1cccc(NO)c1 + ClCl | reverse of the chlorination of the aromatic ring | 27.2 |
| CN(C)c1cc(Cl)cc(NO)c1 + Cl ⇌ CN(C)c1cccc(NO)c1 + ClCl | reverse of the chlorination of the aromatic ring | 30.1 |
| CN(C)c1cccc(NO)c1[N+](=O)[O-] + O ⇌ CN(C)c1cccc(NO)c1 + O[N+](=O)[O-] | reverse of the nitration of the aromatic ring with nitric acid | 25.0 |
| CN(CCl)c1cccc(NO)c1 + Cl ⇌ CN(C)c1cccc(NO)c1 + ClCl | reverse of the chlorination of a saturated carbon | 33.3 |
| CN(C)c1cc(NO)cc([N+](=O)[O-])c1 + O ⇌ CN(C)c1cccc(NO)c1 + O[N+](=O)[O-] | reverse of the nitration of the aromatic ring with nitric acid | 32.0 |